Relaxed molecules, calculated positions (Å). Atoms in no particular order

atom,x (Å),y (Å),z (Å)
H1,0.76,-1.21,-0.64
C2,0.40,0.75,0.09
H3,1.00,0.69,1.00
C4,-0.88,-1.30,0.73
F5,-0.04,-1.56,1.81
H6,0.63,1.49,-1.78
H7,-1.70,-0.69,1.09
F8,-0.73,1.52,0.44
H9,-1.26,-2.26,0.38
C10,-0.10,-0.60,-0.35
H11,-0.74,-0.48,-1.22
N12,1.16,1.38,-0.93
H13,1.51,2.28,-0.63

Bonds of each atom but hydrogen, with their lengths:
C2: H3 1.09, F8 1.41, C10 1.51, N12 1.42
C4: F5 1.39, H7 1.08, H9 1.09, C10 1.50
F5: C4 1.39
F8: C2 1.41
C10: H1 1.09, C2 1.51, C4 1.50, H11 1.09
N12: C2 1.42, H6 1.01, H13 1.01

SMILES: N[C@@H](F)CCF

Atoms in the order of the SMILES: N12, C2, F8, C10, C4, F5


atom,x (Å),y (Å),z (Å)
O1,0.94,-3.71,-1.92
C2,-0.07,1.72,-0.73
C3,1.37,-3.08,-0.97
C4,1.30,-1.57,-0.96
C5,-0.40,0.65,1.38
H6,-3.89,2.70,-0.42
H7,2.28,-3.05,0.85
H8,0.25,-1.29,-1.07
H9,0.56,1.95,-1.58
O10,1.86,-1.05,0.22
H11,-1.73,2.84,-1.49
H12,2.36,0.78,-0.61
H13,2.38,0.64,1.15
H14,-4.12,1.95,1.05
N15,-3.48,2.47,0.47
H16,-2.33,0.90,2.28
C17,1.83,0.38,0.26
C18,-1.70,1.13,1.43
N19,1.92,-3.64,0.13
H20,-0.03,0.03,2.19
C21,0.43,0.93,0.30
C22,-1.37,2.22,-0.68
H23,2.02,-4.63,0.16
H24,1.83,-1.21,-1.85
C25,-2.20,1.93,0.40

Bonds of each atom but hydrogen, with their lengths:
O1: C3 1.22
C2: H9 1.08, C21 1.39, C22 1.39
C3: O1 1.22, C4 1.51, N19 1.35
C4: C3 1.51, H8 1.09, O10 1.41, H24 1.10
C5: C18 1.39, H20 1.09, C21 1.39
O10: C4 1.41, C17 1.43
N15: H6 1.01, H14 1.01, C25 1.39
C17: O10 1.43, H12 1.09, H13 1.08, C21 1.50
C18: C5 1.39, H16 1.08, C25 1.40
N19: C3 1.35, H7 1.00, H23 1.00
C21: C2 1.39, C5 1.39, C17 1.50
C22: C2 1.39, H11 1.08, C25 1.39
C25: N15 1.39, C18 1.40, C22 1.39

Double bond: O1=C3
Aromatic bonds: C2:C21, C2:C22, C5:C18, C5:C21, C18:C25, C22:C25

SMILES: NC(=O)COCc1ccc(N)cc1

Atoms in the order of the SMILES: N19, C3, O1, C4, O10, C17, C21, C2, C22, C25, N15, C18, C5


atom,x (Å),y (Å),z (Å)
C1,-0.27,0.07,0.22
C2,1.69,1.41,3.27
C3,-0.92,-1.18,-2.20
C4,-1.64,-0.18,-1.66
H5,0.62,0.18,-0.40
H6,-1.00,-3.18,-5.01
H7,-0.03,-1.56,-1.72
O8,-1.41,0.48,-0.51
H9,-2.22,-1.38,-3.93
H10,-1.76,2.16,1.11
C11,1.03,0.47,2.31
H12,2.05,1.00,4.20
C13,-0.13,0.89,1.47
H14,2.46,1.78,1.23
H15,-2.53,0.19,-2.15
C16,2.40,1.03,2.00
C17,-1.32,-1.78,-3.47
H18,-0.82,2.46,2.69
H19,-0.36,-0.99,0.49
H20,1.01,-0.57,2.60
C21,-0.95,1.90,1.77
H22,1.30,2.42,3.33
C23,-0.66,-2.77,-4.07
H24,0.23,-3.20,-3.64
H25,3.25,0.36,2.07

Bonds of each atom but hydrogen, with their lengths:
C1: H5 1.09, O8 1.41, C13 1.50, H19 1.10
C2: C11 1.50, H12 1.08, C16 1.50, H22 1.08
C3: C4 1.35, H7 1.08, C17 1.46
C4: C3 1.35, O8 1.35, H15 1.08
O8: C1 1.41, C4 1.35
C11: C2 1.50, C13 1.49, C16 1.51, H20 1.08
C13: C1 1.50, C11 1.49, C21 1.34
C16: C2 1.50, C11 1.51, H14 1.08, H25 1.08
C17: C3 1.46, H9 1.09, C23 1.33
C21: H10 1.08, C13 1.34, H18 1.08
C23: H6 1.08, C17 1.33, H24 1.08

Double bonds: C3=C4, C13=C21, C17=C23

SMILES: C=C/C=C/OCC(=C)C1CC1

Atoms in the order of the SMILES: C23, C17, C3, C4, O8, C1, C13, C21, C11, C16, C2